Calculated positions (Å) and forces (kcal/mol/Å, ±0.2), a distorted molecule. Atoms in the order of the SMILES, hydrogens last

C#CCNC(=O)NC=O

Energy above the relaxed shape: 44.0 kcal/mol

{"atoms": ["C", "C", "C", "N", "C", "O", "N", "C", "O", "H", "H", "H", "H", "H", "H"],
 "positions": [[2.986, 0.639, 1.572], [2.229, -0.072, 1.065], [1.349, -0.989, 0.359], [0.093, -0.207, 0.023], [-0.81, -0.649, -0.85], [-0.632, -1.795, -1.473], [-1.891, -0.015, -1.115], [-2.342, 1.156, -0.545], [-1.664, 1.846, 0.288], [3.711, 1.339, 2.117], [1.154, -1.816, 0.911], [1.724, -1.337, -0.526], [-0.08, 0.627, 0.459], [-2.499, -0.367, -1.662], [-3.25, 1.503, -0.878]],
 "forces": [[120.3, 116.9, 89.1], [-71.9, -81.2, -60.8], [-43.7, 90.0, -4.1], [24.7, -57.5, -14.4], [125.4, -181.9, -33.3], [-11.6, 84.2, 45.5], [-6.6, 166.5, 99.9], [116.7, 36.0, 77.0], [-50.2, -51.0, -57.0], [-38.9, -37.3, -30.0], [-23.1, -53.8, 43.8], [28.2, -13.5, -53.6], [-8.3, 55.6, 31.8], [-107.9, -85.5, -114.2], [-53.2, 12.5, -19.9]]}